# Calculated isomers (isolated molecules, 298.15 K)

## C8H6F3NO (±0.6 kcal/mol)

isomer: enthalpy above the lowest of these (kcal/mol)
NC(=O)c1cccc(C(F)(F)F)c1: 0.0
NC(=O)c1ccc(C(F)(F)F)cc1: 0.3
NC(=O)c1ccccc1C(F)(F)F: 4.7
Nc1cc(C=O)cc(C(F)(F)F)c1: 15.1
CC(=O)c1cccnc1C(F)(F)F: 24.6
CC(=O)c1ccncc1C(F)(F)F: 24.6
CC(=O)c1cnccc1C(F)(F)F: 24.8
C=Cc1ncccc1OC(F)(F)F: 33.6
C=Cc1ccncc1OC(F)(F)F: 35.4
N#C[C@@H]1C=C[C@@H](OC(F)(F)F)C=C1: 46.0
FC(F)(F)O/N=C/c1ccccc1: 51.0
C#CCc1ccc(OC(F)(F)F)[nH]1: 65.5

## C12H13NO2 (±0.7 kcal/mol)

CC(C)c1cc2ccc(C(N)=O)cc2o1: 0.0
CCc1ccc2c(C(=O)OC)c[nH]c2c1: 1.4
CC(C)c1ccc2cc(C(N)=O)oc2c1: 1.8
CCc1c[nH]c2cc(C(=O)OC)ccc12: 2.4
CCc1cc2ccc(NC(C)=O)cc2o1: 5.0
CCc1ccc2cc(NC(C)=O)oc2c1: 6.1

## C13H13N3O5S2 (±0.3 kcal/mol)

CSCOc1c(C#N)c(C#N)c(O)c(S(C)(=O)=O)c1/C(C)=N/O: 0.0
CSCOc1c(C#N)c(C#N)c(O)c(S(C)(=O)=O)c1/C(C)=N\O: 0.0

## C8H8F2O (±0.2 kcal/mol)

C#CCCC(=O)/C=C/C(F)F: 0.0
C#CCCC(=O)/C=C\C(F)F: 1.9

## C5H6F3NO4S (±0.2 kcal/mol)

CS(=O)(=O)[C@H]1NC(=O)[C@@H]1OC(F)(F)F: 0.0
CS(=O)(=O)[C@H]1NC(=O)[C@H]1OC(F)(F)F: 1.3

## C6H9NO3S2 (±0.5 kcal/mol)

CS[C@H]1C(=O)NC(=O)[C@@H]1[S@](C)=O: 0.0
C[C@H](Oc1nccs1)S(C)(=O)=O: 19.0
CS(=O)(=O)c1cc(CCO)sn1: 20.5